Bonds broken and formed (computed, isolated molecules, 298.15 K, bond dissociation enthalpies in kJ/mol, machine-learned potential, ±2 kJ/mol)

NC(=O)CBCCl + N -> NBCCl + CC(N)=O
Broken: B-C in NC(=O)CBCCl 426.9, N-H in N 448.6
Formed: B-N in NBCCl 595.9, C-H in CC(N)=O 412.2
ΔH = 875.5 - 1008.1 = -132.6 kJ/mol

Nc1ccc(BCCF)cc1 + Cl -> FCCl + CBc1ccc(N)cc1
Broken: C-C in Nc1ccc(BCCF)cc1 353.0, Cl-H in Cl 431.1
Formed: C-Cl in FCCl 355.1, C-H in CBc1ccc(N)cc1 397.3
ΔH = 784.1 - 752.4 = 31.7 kJ/mol